## Proton affinities (computed, gas phase, 298.15 K, machine-learned potential, ±2 kJ/mol)

### C=Cc1nsc(CC)n1

ion formed: atom, proton affinity (kJ/mol)
C=Cc1nsc(CC)[nH+]1: N, 900.2
C=Cc1nc(CC)s[nH+]1: N, 889.9

### CC(=O)NC1C(=O)OCC1C1CC1

CC(=[OH+])NC1C(=O)OCC1C1CC1: O, 910.3

### O=C(Cl)CCl

[OH+]=C(Cl)CCl: O, 730.8

### O=[N+]([O-])c1nnno1

O=[N+]([O-])c1[nH+]nno1: N, 713.5
O=[N+]([O-])c1n[nH+]no1: N, 681.7
O=[N+]([O-])c1nn[nH+]o1: N, 635.5

### CCOC1CC2CCCCC2(S(=O)(=O)Nc2ccncc2)C1

CCOC1CC2CCCCC2(S(=O)(=O)Nc2cc[nH+]cc2)C1: N, 975.0
CC[OH+]C1CC2CCCCC2(S(=O)(=O)Nc2ccncc2)C1: O, 892.7
CCOC1CC2CCCCC2(S(=O)(=[OH+])Nc2ccncc2)C1: O, 819.7